**Proton affinities of CN(C)CC(=O)OCN (calculated, isolated molecules, 298.15 K, from a machine-learned potential, ±0.02 eV)**

ion formed	atom	proton affinity (eV)
C[NH+](C)CC(=O)OCN	N	10.042